**Computed electron affinities of radicals (isolated molecules, 298.15 K, ±2 kJ/mol)**

radical: anion, electron affinity (kJ/mol)
[CH2]C(=O)OCC(CCSC)OC(C)=O: [CH2-]C(=O)OCC(CCSC)OC(C)=O, 220
[CH2]C(=O)OC(CCSC)COC(C)=O: [CH2-]C(=O)OC(CCSC)COC(C)=O, 208
CSCCC(Cl)CC[NH]: CSCCC(Cl)CC[NH-], 132
CSCCC([S])CN(C)C: CSCCC([S-])CN(C)C, 235
N#C[C](CCN)CCCl: N#C[C-](CCN)CCCl, 167
N#CC(CC[NH])CCCl: N#CC(CC[NH-])CCCl, 139
N#C[C](CCN)CCc1ccccc1: N#C[C-](CCN)CCc1ccccc1, 151
N#CC(CC[NH])CCc1ccccc1: N#CC(CC[NH-])CCc1ccccc1, 140
N#C[CH]C(CCN)C(F)(F)F: N#C[CH-]C(CCN)C(F)(F)F, 200
N#CCC(CC[NH])C(F)(F)F: N#CCC(CC[NH-])C(F)(F)F, 153
N#C[CH]CC(CBr)Cc1ccccc1: N#C[CH-]CC(CBr)Cc1ccccc1, 171
[NH]C(=O)C(CCCl)CC1CC1: [NH-]C(=O)C(CCCl)CC1CC1, 306
NC(=O)[C](CCCl)CC1CC1: NC(=O)[C-](CCCl)CC1CC1, 171